Reaction enthalpies from bond strengths, computed (isolated molecules, 298.15 K, bond dissociation enthalpies in kcal/mol, ±0.7 kcal/mol):

CC(C)(C)c1ccc(C#N)cc1C(C)(C)C + ClCl → CC(C)(C)c1cc(C#N)ccc1Cl + CC(C)(C)Cl; broken C-C in CC(C)(C)c1ccc(C#N)cc1C(C)(C)C 75.5, Cl-Cl in ClCl 57.8; formed C-Cl in CC(C)(C)c1cc(C#N)ccc1Cl 91.8, C-Cl in CC(C)(C)Cl 85.4; ΔH 133.3 - 177.2 = -43.9 kcal/mol